**Computed bonds broken and formed (gas phase, 298.15 K, bond dissociation enthalpies in kJ/mol, ±2 kJ/mol)**

COC(=O)C=CC(=O)O + chloromethane (CCl) → COC(=O)C(C)=CC(=O)O + hydrogen chloride (Cl)
Broken: C-H in COC(=O)C=CC(=O)O 472.5, C-Cl in chloromethane (CCl) 349.7
Formed: C-C in COC(=O)C(C)=CC(=O)O 431.6, H-Cl in hydrogen chloride (Cl) 431.1
ΔH = 822.2 - 862.7 = -40.5 kJ/mol

FC(F)c1cc[nH]n1 + ammonia (N) → Nc1cc[nH]n1 + FCF
Broken: C-C in FC(F)c1cc[nH]n1 466.1, N-H in ammonia (N) 448.6
Formed: C-N in Nc1cc[nH]n1 456.1, C-H in FCF 425.1
ΔH = 914.7 - 881.2 = 33.5 kJ/mol

O=CCCC(=O)[N+](=O)[O-] + hydrogen peroxide (OO) → water (O) + O=CCC(O)C(=O)[N+](=O)[O-]
Broken: H-C in O=CCCC(=O)[N+](=O)[O-] 390.2, O-O in hydrogen peroxide (OO) 209.5
Formed: H-O in water (O) 496.4, C-O in O=CCC(O)C(=O)[N+](=O)[O-] 362.8
ΔH = 599.7 - 859.2 = -259.5 kJ/mol